**Computed deprotonation enthalpies (isolated molecules, 298.15 K, from a machine-learned potential, ±2 kJ/mol)**

**ON=Cc1ccno1**

ion formed	atom	deprotonation enthalpy (kJ/mol)
[O-]N=Cc1ccno1	O	1440

**CC(C)(C)c1cc(CO)no1**

ion formed	atom	deprotonation enthalpy (kJ/mol)
CC(C)(C)c1cc(C[O-])no1	O	1534

**CS(=O)(=O)C1CCCC(Cc2ccccc2)C1**

ion formed	atom	deprotonation enthalpy (kJ/mol)
[CH2-]S(=O)(=O)C1CCCC(Cc2ccccc2)C1	C	1531
CS(=O)(=O)[C-]1CCCC(Cc2ccccc2)C1	C	1542

**Nc1cccc2sncc12**

ion formed	atom	deprotonation enthalpy (kJ/mol)
[NH-]c1cccc2sncc12	N	1477

**COC(=O)CS(=O)(=O)NCN**

ion formed	atom	deprotonation enthalpy (kJ/mol)
COC(=O)CS(=O)(=O)[N-]CN	N	1427
COC(=O)[CH-]S(=O)(=O)NCN	C	1434